Computed bond lengths and angles (isolated molecules, atoms numbered as in the SMILES, hydrogens last):

**CP(C)C/C(O)=C/[SiH3]**

bond	length (Å)
C1-P2	1.834
P2-C3	1.834
P2-C4	1.865
C4-C5	1.489
C5-O6	1.361
C5=C7	1.347
C7-Si8	1.839
C1-H9	1.090
C1-H10	1.088
C1-H11	1.090
C3-H12	1.090
C3-H13	1.091
C3-H14	1.090
C4-H15	1.090
C4-H16	1.090
O6-H17	0.963
C7-H18	1.084
Si8-H19	1.476
Si8-H20	1.476
Si8-H21	1.485

angle	value (degrees)
C1-P2-C3	99.0
C1-P2-C4	101.9
C3-P2-C4	100.4
P2-C4-C5	116.3
C4-C5-O6	110.6
C4-C5-C7	124.9
O6-C5-C7	124.4
C5-C7-Si8	126.5

**CP(C)C/C(O)=C\[SiH3]**

bond	length (Å)
C1-P2	1.834
P2-C3	1.834
P2-C4	1.864
C4-C5	1.489
C5-O6	1.366
C5=C7	1.346
C7-Si8	1.842
C1-H9	1.090
C1-H10	1.089
C1-H11	1.089
C3-H12	1.091
C3-H13	1.090
C3-H14	1.090
C4-H15	1.091
C4-H16	1.088
O6-H17	0.961
C7-H18	1.089
Si8-H19	1.477
Si8-H20	1.478
Si8-H21	1.477

angle	value (degrees)
C1-P2-C3	99.1
C1-P2-C4	102.0
C3-P2-C4	100.9
P2-C4-C5	117.3
C4-C5-O6	110.2
C4-C5-C7	127.3
O6-C5-C7	122.5
C5-C7-Si8	127.7